Calculated conformers (isolated molecules, atoms numbered as in the SMILES, hydrogens last, ±0.4 kJ/mol)

**COCN(C(=O)O)C1CCC1**

conformer: shape, relative energy (kJ/mol)
- 1: C1-O2-C3-N4 69°; O2-C3-N4-C5 -103°; C3-N4-C5-O6 174°; N4-C5-O7-H17 -179°; C3-N4-C8-C9 20°, 0.0
- 2: C1-O2-C3-N4 -68°; O2-C3-N4-C5 106°; C3-N4-C5-O6 -175°; N4-C5-O7-H17 179°; C3-N4-C8-C9 -132°, 1.0
- 3: C1-O2-C3-N4 -177°; O2-C3-N4-C5 95°; C3-N4-C5-O6 8°; N4-C5-O7-H17 -178°; C3-N4-C8-C9 89°, 5.6
- 4: C1-O2-C3-N4 -179°; O2-C3-N4-C5 -90°; C3-N4-C5-O6 170°; N4-C5-O7-H17 -179°; C3-N4-C8-C9 -89°, 6.3
- 5: C1-O2-C3-N4 -179°; O2-C3-N4-C5 -93°; C3-N4-C5-O6 173°; N4-C5-O7-H17 -179°; C3-N4-C8-C9 -113°, 8.3

**COCN(C(=O)O)N(C)C**

- 1: C1-O2-C3-N4 71°; O2-C3-N4-C5 -99°; C3-N4-C5-O6 -1°; N4-C5-O7-H16 -1°; C3-N4-N8-C9 -60°, 0.0
- 2: C1-O2-C3-N4 -72°; O2-C3-N4-C5 100°; C3-N4-C5-O6 -174°; N4-C5-O7-H16 178°; C3-N4-N8-C9 -124°, 6.9
- 3: C1-O2-C3-N4 73°; O2-C3-N4-C5 -100°; C3-N4-C5-O6 -5°; N4-C5-O7-H16 179°; C3-N4-N8-C9 -107°, 9.2
- 4: C1-O2-C3-N4 -179°; O2-C3-N4-C5 -84°; C3-N4-C5-O6 170°; N4-C5-O7-H16 -178°; C3-N4-N8-C9 128°, 10.9
- 5: C1-O2-C3-N4 83°; O2-C3-N4-C5 94°; C3-N4-C5-O6 179°; N4-C5-O7-H16 -180°; C3-N4-N8-C9 -112°, 12.8

**COCN(C(=O)O)[N+](=O)[O-]**

- 1: C1-O2-C3-N4 74°; O2-C3-N4-C5 -102°; C3-N4-C5-O6 -1°; N4-C5-O7-H16 -2°; C3-N4-N8-O9 -177°; hydrogen bond O7-H···O9 1.64 Å, 0.0
- 2: C1-O2-C3-N4 -178°; O2-C3-N4-C5 -88°; C3-N4-C5-O6 -11°; N4-C5-O7-H16 -2°; C3-N4-N8-O9 -173°; hydrogen bond O7-H···O9 1.64 Å, 6.2
- 3: C1-O2-C3-N4 71°; O2-C3-N4-C5 -108°; C3-N4-C5-O6 11°; N4-C5-O7-H16 178°; C3-N4-N8-O9 -146°, 16.0
- 4: C1-O2-C3-N4 75°; O2-C3-N4-C5 74°; C3-N4-C5-O6 18°; N4-C5-O7-H16 179°; C3-N4-N8-O9 21°, 20.3
- 5: C1-O2-C3-N4 -174°; O2-C3-N4-C5 -90°; C3-N4-C5-O6 -1°; N4-C5-O7-H16 178°; C3-N4-N8-O9 -144°, 23.5

16
COCN(C(=O)O)[N+](=O)[O-] conformer 1, 0.0 kJ/mol
C 0.2614 -1.9821 0.8863
O -0.9604 -1.4144 0.4328
C -1.0436 -0.0490 0.6376
N -0.2095 0.7206 -0.2988
C 1.0546 1.2432 0.1418
O 1.3830 1.0515 1.2757
O 1.7690 1.9084 -0.7350
N -0.6994 0.8216 -1.5942
O -0.0114 1.4005 -2.4396
O -1.7795 0.3325 -1.8086
H 0.4294 -1.7516 1.9393
H 1.1099 -1.6176 0.3054
H 0.1687 -3.0542 0.7511
H -0.6933 0.2477 1.6234
H -2.0744 0.2412 0.4770
H 1.2954 1.9016 -1.5944

16
COCN(C(=O)O)[N+](=O)[O-] conformer 2, 6.2 kJ/mol
C -1.2276 2.0810 0.9405
O -0.8070 1.0440 0.0750
C 0.1383 0.2259 0.6989
N 0.5568 -0.7778 -0.2519
C -0.2132 -1.9974 -0.3276
O -1.0305 -2.2005 0.5176
O 0.0649 -2.8179 -1.3126
N 1.4415 -0.3396 -1.2317
O 1.7303 -1.1155 -2.1445
O 1.8938 0.7705 -1.1064
H -1.7013 1.6742 1.8373
H -0.3839 2.7113 1.2333
H -1.9480 2.6769 0.3914
H 1.0132 0.7957 1.0110
H -0.2899 -0.3157 1.5403
H 0.7626 -2.4152 -1.8707

16
COCN(C(=O)O)[N+](=O)[O-] conformer 3, 16.0 kJ/mol
C -1.6174 1.4564 0.0378
O -1.8182 0.0614 -0.1403
C -0.7738 -0.5608 -0.8057
N 0.4333 -0.6598 0.0112
C 1.5496 0.1235 -0.2491
O 1.5130 1.0417 -1.0265
O 2.6475 -0.2921 0.3809
N 0.3716 -1.5576 1.1123
O 0.9836 -1.2549 2.1081
O -0.3335 -2.5287 0.9460
H -2.5177 1.8395 0.5055
H -1.4575 1.9504 -0.9221
H -0.7609 1.6537 0.6843
H -1.1014 -1.5650 -1.0451
H -0.4655 -0.0171 -1.6977
H 3.3474 0.3093 0.1002

16
COCN(C(=O)O)[N+](=O)[O-] conformer 4, 20.3 kJ/mol
C -1.7736 0.2023 1.3368
O -0.9574 1.2093 0.7572
C 0.3892 0.8926 0.7086
N 0.7199 -0.0932 -0.3256
C 0.7208 0.3234 -1.6624
O 0.7732 1.4873 -1.9476
O 0.5814 -0.6725 -2.5345
N 1.0126 -1.4154 0.0627
O 0.5958 -1.7432 1.1578
O 1.6766 -2.0860 -0.6909
H -1.4159 -0.0614 2.3331
H -1.7940 -0.6971 0.7209
H -2.7730 0.6191 1.4015
H 0.7549 0.4864 1.6500
H 0.9129 1.8014 0.4357
H 0.5765 -0.2531 -3.4034

**COCN(C(=O)O)c1ccc([N+](=O)[O-])cc1**

- 1: C1-O2-C3-N4 71°; O2-C3-N4-C5 -97°; C3-N4-C5-O6 -5°; N4-C5-O7-H22 -179°; C3-N4-C8-C9 135°, 0.0
- 2: C1-O2-C3-N4 -71°; O2-C3-N4-C5 103°; C3-N4-C5-O6 2°; N4-C5-O7-H22 -178°; C3-N4-C8-C9 -65°, 4.7
- 3: C1-O2-C3-N4 174°; O2-C3-N4-C5 -82°; C3-N4-C5-O6 172°; N4-C5-O7-H22 180°; C3-N4-C8-C9 147°, 5.3
- 4: C1-O2-C3-N4 70°; O2-C3-N4-C5 77°; C3-N4-C5-O6 -176°; N4-C5-O7-H22 179°; C3-N4-C8-C9 -51°, 9.9